Proton affinities, computed (isolated molecules, 298.15 K, from a machine-learned potential, ±0.4 kcal/mol)

**NC1C=N1**

ion formed: atom | proton affinity (kcal/mol)
[NH3+]C1C=N1: N | 206.9

**COC(=S)CN**

COC(=S)C[NH3+]: N | 220.1
COC(=[SH+])CN: S | 207.4

**FCN=CCBr**

FC[NH+]=CCBr: N | 209.1

**c1noc2c1CCC2**

c1[nH+]oc2c1CCC2: N | 211.9

**NCC1CCC(=O)O1**

[NH3+]CC1CCC(=O)O1: N | 215.6
NCC1CCC(=[OH+])O1: O | 207.2

**CS(=O)C(C)(N)C#N**

CS(=[OH+])C(C)(N)C#N: O | 205.4
CS(=O)C(C)([NH3+])C#N: N | 204.5
CS(=O)C(C)(N)C#[NH+]: N | 186.6

**C#CC(C)N**

C#CC(C)[NH3+]: N | 215.2